# Bond dissociation enthalpy by substituent, calculated (gas phase, 298.15 K, ±2 kJ/mol)

{"substituent": "bromo", "molecule": "O=C(O)CC(=O)c1cccc(Br)c1", "product": "[CH2]C(=O)O + O=[C]c1cccc(Br)c1", "bond_dissociation_enthalpy_kj_per_mol": 328.2}
{"substituent": "fluoro", "molecule": "O=C(O)CC(=O)c1cccc(F)c1", "product": "[CH2]C(=O)O + O=[C]c1cccc(F)c1", "bond_dissociation_enthalpy_kj_per_mol": 328.1}
{"substituent": "methyl", "molecule": "Cc1cccc(C(=O)CC(=O)O)c1", "product": "Cc1cccc([C]=O)c1 + [CH2]C(=O)O", "bond_dissociation_enthalpy_kj_per_mol": 329.7}
{"substituent": "aminomethyl", "molecule": "NCc1cccc(C(=O)CC(=O)O)c1", "product": "NCc1cccc([C]=O)c1 + [CH2]C(=O)O", "bond_dissociation_enthalpy_kj_per_mol": 330.7}
{"substituent": "cyano", "molecule": "N#Cc1cccc(C(=O)CC(=O)O)c1", "product": "N#Cc1cccc([C]=O)c1 + [CH2]C(=O)O", "bond_dissociation_enthalpy_kj_per_mol": 328.6}
{"substituent": "methoxy", "molecule": "COc1cccc(C(=O)CC(=O)O)c1", "product": "COc1cccc([C]=O)c1 + [CH2]C(=O)O", "bond_dissociation_enthalpy_kj_per_mol": 330.6}
{"substituent": "acetoxy", "molecule": "CC(=O)Oc1cccc(C(=O)CC(=O)O)c1", "product": "CC(=O)Oc1cccc([C]=O)c1 + [CH2]C(=O)O", "bond_dissociation_enthalpy_kj_per_mol": 330.1}
{"substituent": "hydroxy", "molecule": "O=C(O)CC(=O)c1cccc(O)c1", "product": "[CH2]C(=O)O + O=[C]c1cccc(O)c1", "bond_dissociation_enthalpy_kj_per_mol": 330.3}
{"substituent": "trifluoromethyl", "molecule": "O=C(O)CC(=O)c1cccc(C(F)(F)F)c1", "product": "[CH2]C(=O)O + O=[C]c1cccc(C(F)(F)F)c1", "bond_dissociation_enthalpy_kj_per_mol": 327.7}
{"substituent": "methoxycarbonyl", "molecule": "COC(=O)c1cccc(C(=O)CC(=O)O)c1", "product": "COC(=O)c1cccc([C]=O)c1 + [CH2]C(=O)O", "bond_dissociation_enthalpy_kj_per_mol": 329.6}
{"substituent": "ethynyl", "molecule": "C#Cc1cccc(C(=O)CC(=O)O)c1", "product": "C#Cc1cccc([C]=O)c1 + [CH2]C(=O)O", "bond_dissociation_enthalpy_kj_per_mol": 329.2}
{"substituent": "ethyl", "molecule": "CCc1cccc(C(=O)CC(=O)O)c1", "product": "CCc1cccc([C]=O)c1 + [CH2]C(=O)O", "bond_dissociation_enthalpy_kj_per_mol": 329.9}